Calculated forces (±0.009 eV/Å), one bond to hydrogen stretched or pressed. Atoms in the order of the SMILES, hydrogens last

molecule	bond	relaxed length (Å)	length (Å)	force on H, away from its neighbour (eV/Å)	energy above the relaxed shape (eV)
CC(=O)c1ccc(N[N+](=O)[O-])cc1	C1–H15	1.09	1.42	-4.50	1.00
CP(C)/C=C\CCO	C1–H11	1.09	1.31	-3.99	0.53